# Calculated reaction thermochemistry (isolated molecules, 298.15 K, machine-learned potential, ±0.6 kcal/mol)

reaction,type,heat of reaction (kcal/mol)
CSC[SiH3] + ClCl -> CSC([SiH3])Cl + Cl,chlorination of a saturated carbon,-27.8
CSC[SiH3] + ClCl -> [SiH3]CSCCl + Cl,chlorination of a saturated carbon,-27.7
CSCc1ccc(C#N)cc1 + ClCl -> N#Cc1ccc(CSCCl)cc1 + Cl,chlorination of a saturated carbon,-28.1
CSCc1ccc(C#N)cc1 + ClCl -> CSC(Cl)c1ccc(C#N)cc1 + Cl,chlorination of a saturated carbon,-27.5